**Computed geometry and vibrations of ON[C@]12CN[C@@H]1NC[C@H]2Br, C5H10BrN3O (gas phase, Å, at the energy minimum)**

20
C5H10BrN3O
C 1.1260 -1.6075 -0.3068
N -0.1746 0.2444 1.4870
C -0.7736 -0.5314 -0.7225
H 1.5962 -2.1339 0.5193
H -2.6369 0.3044 -1.2465
H 0.8974 1.0696 2.8202
H -0.7776 1.8464 -1.4767
C -1.0085 1.4790 -0.4771
O 0.3153 1.4281 2.1473
C 0.0374 0.4686 0.0544
C 1.4312 -0.0427 -0.2183
H 1.5269 -1.9888 -1.2422
N -1.9732 0.3013 -0.4823
H -0.4783 -0.4599 -1.7751
H -1.2883 2.2872 0.1917
H -1.1792 0.2801 1.6404
Br 2.1744 0.6391 -1.8814
H -0.6178 -1.9467 0.7003
H 2.1589 0.2098 0.5430
N -0.3555 -1.8469 -0.2747

Harmonic vibrations (cm^-1): 93, 114, 141, 196, 258, 292, 312, 315, 386, 414, 506, 603, 642, 666, 710, 804, 848, 888, 900, 931, 944, 957, 969, 1020, 1058, 1080, 1106, 1138, 1166, 1173, 1217, 1228, 1261, 1282, 1297, 1333, 1342, 1359, 1379, 1410, 1474, 1486, 1491, 1517, 3008, 3066, 3088, 3145, 3150, 3159, 3465, 3499, 3528, 3838
Zero-point energy: 103.9 kcal/mol
Entropy at 298.15 K (vibrations below 60 cm^-1 counted as 60): 401.8 J/(mol K)
Rotational constants (GHz): 1.415, 0.688, 0.646